# Calculated proton affinities (gas phase, 298.15 K, ±2 kJ/mol)

## CC1C(=O)NC1c1ccncc1

ion formed               atom  proton affinity (kJ/mol)
CC1C(=O)NC1c1cc[nH+]cc1  N     934
CC1C(=[OH+])NC1c1ccncc1  O     860

## C#CCNC(=O)C(N)N(C)C

ion formed                atom  proton affinity (kJ/mol)
C#CCNC(=O)C(N)[NH+](C)C   N     970
C#CCNC(=O)C([NH3+])N(C)C  N     938
C#CCNC(=[OH+])C(N)N(C)C   O     931

## C[Si](C)(C)c1ccccn1 (2-trimethylsilylpyridine)

ion formed               atom  proton affinity (kJ/mol)
C[Si](C)(C)c1cccc[nH+]1  N     976